**Computed electron affinities of radicals (gas phase, 298.15 K, ±2 kJ/mol)**

radical: anion; electron affinity (kJ/mol)
- O=C(O)[CH]C=C=CCC(=O)O: O=C(O)[CH-]C=C=CCC(=O)O; 235
- [NH]Cc1c(OCc2ncc(C(=O)O)nn2)cccc1C(F)F: [NH-]Cc1c(OCc2ncc(C(=O)O)nn2)cccc1C(F)F; 192
- NCc1c(OCc2ncc(C([O])=O)nn2)cccc1C(F)F: NCc1c(OCc2ncc(C(=O)[O-])nn2)cccc1C(F)F; 426
- COC(=O)[C]1COC2CNCCC12: COC(=O)[C-]1COC2CNCCC12; 168
- COC(=O)C1COC2C[N]CCC21: COC(=O)C1COC2C[N-]CCC21; 102